Calculated enthalpies of homolysis (gas phase, 298.15 K, ±0.5 kcal/mol)

CC(=O)CSCS

bond: radicals formed, enthalpy of homolysis (kcal/mol)
C-S: [CH2]SCC(C)=O + [SH] (sulfanyl radical), 68.4
C-S: [CH2]C(C)=O + [S]CS, 69.5
C-S: CC(=O)C[S] + [CH2]S, 69.6
C-C: C[C]=O (acetyl radical) + [CH2]SCS, 77.7
C-C: [CH3] (methyl radical) + O=[C]CSCS, 86.0
C-H: CC(=O)[CH]SCS + [H] (hydrogen atom), 86.2
S-H: CC(=O)CSC[S] + [H] (hydrogen atom), 87.8
C-H: CC(=O)CS[CH]S + [H] (hydrogen atom), 92.4
C-H: [CH2]C(=O)CSCS + [H] (hydrogen atom), 96.1

CC(=O)NCSCN

C-S: [CH2]NC(C)=O + NC[S], 68.5
C-S: CC(=O)NC[S] + [CH2]N, 69.7
C-N: [CH2]SCNC(C)=O + [NH2] (amino radical), 80.5
C-H: CC(=O)NCS[CH]N + [H] (hydrogen atom), 87.9
C-C: [CH3] (methyl radical) + NCSCN[C]=O, 88.6
C-N: CC([NH])=O + [CH2]SCN, 88.8
C-H: CC(=O)N[CH]SCN + [H] (hydrogen atom), 90.6
C-N: C[C]=O (acetyl radical) + [NH]CSCN, 97.4
C-H: [CH2]C(=O)NCSCN + [H] (hydrogen atom), 98.5
N-H: CC(=O)NCSC[NH] + [H] (hydrogen atom), 99.7
N-H: CC(=O)[N]CSCN + [H] (hydrogen atom), 107.3

CC(=O)NCSCO

C-S: [CH2]NC(C)=O + OC[S], 71.7
C-S: CC(=O)NC[S] + [CH2]O, 76.5
C-H: CC(=O)NCS[CH]O + [H] (hydrogen atom), 90.6
C-C: [CH3] (methyl radical) + O=[C]NCSCO, 91.2
C-O: [CH2]SCNC(C)=O + [OH] (hydroxyl radical), 91.5
C-H: CC(=O)N[CH]SCO + [H] (hydrogen atom), 92.4
C-N: CC([NH])=O + [CH2]SCO, 92.8
C-N: C[C]=O (acetyl radical) + [NH]CSCO, 97.3
C-H: [CH2]C(=O)NCSCO + [H] (hydrogen atom), 101.2
O-H: CC(=O)NCSC[O] + [H] (hydrogen atom), 106.4
N-H: CC(=O)[N]CSCO + [H] (hydrogen atom), 107.9

CC(=O)OCSCC#N

C-S: CC(=O)OC[S] + [CH2]C#N, 65.4
C-S: [CH2]OC(C)=O + N#CC[S], 75.7
C-O: CC([O])=O + [CH2]SCC#N, 82.8
C-H: CC(=O)OCS[CH]C#N + [H] (hydrogen atom), 87.6
C-C: [CH3] (methyl radical) + N#CCSCO[C]=O, 95.8
C-H: CC(=O)O[CH]SCC#N + [H] (hydrogen atom), 96.5
C-H: [CH2]C(=O)OCSCC#N + [H] (hydrogen atom), 98.8
C-O: C[C]=O (acetyl radical) + N#CCSC[O], 99.8
C-C: [CH2]SCOC(C)=O + [C]#N, 112.5

CC(=O)OCSCC=O

C-S: CC(=O)OC[S] + [CH2]C=O, 66.6
C-S: [CH2]OC(C)=O + O=CC[S], 73.7
C-C: [CH2]SCOC(C)=O + [CH]=O (formyl radical), 76.9
C-O: CC([O])=O + [CH2]SCC=O, 81.2
C-H: CC(=O)OCS[CH]C=O + [H] (hydrogen atom), 85.4
C-H: CC(=O)OCSC[C]=O + [H] (hydrogen atom), 89.0
C-H: CC(=O)O[CH]SCC=O + [H] (hydrogen atom), 94.9
C-C: [CH3] (methyl radical) + O=[C]OCSCC=O, 95.5
C-O: C[C]=O (acetyl radical) + [O]CSCC=O, 97.7
C-H: [CH2]C(=O)OCSCC=O + [H] (hydrogen atom), 99.4

CC(=O)OCSCF

C-S: [CH2]OC(C)=O + FC[S], 73.0
C-S: CC(=O)OC[S] + [CH2]F, 75.2
C-O: CC([O])=O + [CH2]SCF, 82.3
C-C: [CH3] (methyl radical) + O=[C]OCSCF, 95.5
C-H: CC(=O)O[CH]SCF + [H] (hydrogen atom), 96.4
C-O: C[C]=O (acetyl radical) + [O]CSCF, 98.2
C-H: CC(=O)OCS[CH]F + [H] (hydrogen atom), 98.4
C-H: [CH2]C(=O)OCSCF + [H] (hydrogen atom), 99.9
C-F: [CH2]SCOC(C)=O + [F] (fluorine atom), 105.7

CC(=O)OCSCN

C-S: CC(=O)OC[S] + [CH2]N, 69.0
C-S: [CH2]OC(C)=O + NC[S], 73.9
C-O: CC([O])=O + [CH2]SCN, 81.5
C-N: [CH2]SCOC(C)=O + [NH2] (amino radical), 81.8
C-H: CC(=O)OCS[CH]N + [H] (hydrogen atom), 91.4
C-C: [CH3] (methyl radical) + NCSCO[C]=O, 95.0
C-H: CC(=O)O[CH]SCN + [H] (hydrogen atom), 95.2
C-O: C[C]=O (acetyl radical) + NCSC[O], 96.7
C-H: [CH2]C(=O)OCSCN + [H] (hydrogen atom), 97.7
N-H: CC(=O)OCSC[NH] + [H] (hydrogen atom), 101.6

CC(C)(C)CSCCN

C-S: CC(C)(C)C[S] + [CH2]CN, 73.6
C-S: [CH2]C(C)(C)C + NCC[S], 73.8
C-C: [CH2]SCC(C)(C)C + [CH2]N, 75.4
C-C: C[C](C)C (tert-butyl radical) + [CH2]SCCN, 79.4
C-C: [CH3] (methyl radical) + C[C](C)CSCCN, 85.4
C-N: [CH2]CSCC(C)(C)C + [NH2] (amino radical), 85.6
C-H: CC(C)(C)CSC[CH]N + [H] (hydrogen atom), 89.7
C-H: CC(C)(C)[CH]SCCN + [H] (hydrogen atom), 92.9
C-H: CC(C)(C)CS[CH]CN + [H] (hydrogen atom), 93.1
N-H: CC(C)(C)CSCC[NH] + [H] (hydrogen atom), 100.4
C-H: [CH2]C(C)(C)CSCCN + [H] (hydrogen atom), 102.2